# Enthalpies of isomers (computed, isolated molecules, 298.15 K, machine-learned potential, ±1.2 kJ/mol)

## C12H17N

| isomer | relative enthalpy (kJ/mol) |
| --- | --- |
| C/C(=C/N(C)C)Cc1ccccc1 | 0 |
| C/C(=C\N(C)C)Cc1ccccc1 | 0 |

## C12H16N2O2S2

| isomer | relative enthalpy (kJ/mol) |
| --- | --- |
| O=S(=O)(c1cncnc1)[C@@]12CCC[C@H]1CSCC2 | 18 |
| O=S(=O)(c1cncnc1)[C@@]12CCC[C@@H]1CSCC2 | 0 |

## C5H3FN2O2

| isomer | relative enthalpy (kJ/mol) |
| --- | --- |
| O=[N+]([O-])c1ccncc1F | 336 |
| O=[N+]([O-])c1cncc(F)c1 | 312 |
| N#C[C@@H]1C(=O)NC(=O)[C@H]1F | 0 |